Tautomers, computed (gas phase, 298.15 K, ±0.5 kcal/mol):

tautomer A,tautomer B,ΔH (A to B) (kcal/mol),ΔG (A to B) (kcal/mol),B at equilibrium (%)
OCCC(O)=C(O)CCCl,O=C(CCCl)C(O)CCO,-6.8,-7.2,>99
O=C(CCO)C(O)CCCl,O=C(CCCl)C(O)CCO,0.4,0.4,32
OCCC(O)C(O)=CCCl,O=C(CCCl)C(O)CCO,-9.1,-9.2,>99
OCC=C(O)C(O)CCCl,O=C(CCCl)C(O)CCO,-10.0,-10.1,>99